# Electron affinities of radicals (computed, isolated molecules, 298.15 K, ±0.5 kcal/mol)

radical: anion; electron affinity (kcal/mol)
- CN(C)c1cccc([N]C(=O)CC(C)(C)C)c1: CN(C)c1cccc([N-]C(=O)CC(C)(C)C)c1; 64.9
- CN(C)c1cccc(NC(=O)[CH]C(C)(C)C)c1: CN(C)c1cccc(NC(=O)[CH-]C(C)(C)C)c1; 43.7
- CC(C)C1CCN([O])C1: CC(C)C1CCN([O-])C1; 11.3
- [CH2]C(=O)CN(C)C(=O)CP(C)C: [CH2-]C(=O)CN(C)C(=O)CP(C)C; 53.3
- CC(=O)[CH]N(C)C(=O)CP(C)C: CC(=O)[CH-]N(C)C(=O)CP(C)C; 49.8
- CC(=O)CN(C)C(=O)[CH]P(C)C: CC(=O)CN(C)C(=O)[CH-]P(C)C; 48.0
- [CH2]S(=O)(=O)c1c(OC(F)(F)F)ccn1C: [CH2-]S(=O)(=O)c1c(OC(F)(F)F)ccn1C; 59.4
- O=C([CH]O)C(O)O: O=C([CH-]O)C(O)O; 47.8
- [O]CC(=O)C(O)O: O=C(C[O-])C(O)O; 73.5
- O=C(CO)[C](O)O: O=C(CO)[C-](O)O; 33.7
- CSc1cccc(S(=O)(=O)[N]CC#N)c1: CSc1cccc(S(=O)(=O)[N-]CC#N)c1; 89.7
- CSc1cccc(S(=O)(=O)N[CH]C#N)c1: CSc1cccc(S(=O)(=O)N[CH-]C#N)c1; 52.3
- N#C[C]1CC(N)CCC1=O: N#C[C-]1CC(N)CCC1=O; 61.6
- N#CC1CC([NH])CCC1=O: N#CC1CC([NH-])CCC1=O; 42.9
- N#CC1CC(N)C[CH]C1=O: N#CC1CC(N)C[CH-]C1=O; 52.6
- [CH2]C(=O)C(O)C(=O)CCC(=O)O: [CH2-]C(=O)C(O)C(=O)CCC(=O)O; 60.6
- CC(=O)[C](O)C(=O)CCC(=O)O: CC(=O)[C-](O)C(=O)CCC(=O)O; 68.1
- CC(=O)C([O])C(=O)CCC(=O)O: CC(=O)C([O-])C(=O)CCC(=O)O; 69.3
- CC(=O)C(O)C(=O)[CH]CC(=O)O: CC(=O)C(O)C(=O)[CH-]CC(=O)O; 62.6
- CC(=O)C(O)C(=O)C[CH]C(=O)O: CC(=O)C(O)C(=O)C[CH-]C(=O)O; 52.8
- CC(=O)C(O)C(=O)CCC([O])=O: CC(=O)C(O)C(=O)CCC(=O)[O-]; 92.0
- [NH]c1cnc(C(=O)O)nc1: [NH-]c1cnc(C(=O)O)nc1; 69.2
- Nc1cnc(C([O])=O)nc1: Nc1cnc(C(=O)[O-])nc1; 75.8